Electron affinities of radicals, computed (isolated molecules, 298.15 K, ±0.5 kcal/mol):

{"radical": "[CH2]S(=O)C(C)O[N+](=O)[O-]", "anion": "[CH2-]S(=O)C(C)O[N+](=O)[O-]", "electron_affinity_kcal_per_mol": 52.2}